Bond lengths and angles (calculated, isolated molecules, atoms numbered as in the SMILES, hydrogens last)

**CC(C)[C@@H]1C=C(C#N)C1**

bond	length (Å)
C1-C2	1.523
C2-C3	1.523
C2-C4	1.521
C4-C5	1.515
C5=C6	1.343
C6-C7	1.422
C7#N8	1.159
C6-C9	1.515
C9-C4	1.566
C1-H10	1.092
C1-H11	1.090
C1-H12	1.090
C2-H13	1.095
C3-H14	1.092
C3-H15	1.090
C3-H16	1.090
C4-H17	1.094
C5-H18	1.080
C9-H19	1.088
C9-H20	1.089

angle	value (degrees)
C1-C2-C3	110.9
C1-C2-C4	110.8
C3-C2-C4	110.3
C2-C4-C5	117.3
C2-C4-C9	116.3
C5-C4-C9	86.2
C4-C5-C6	93.7
C5-C6-C7	133.4
C5-C6-C9	94.7
C7-C6-C9	131.9
C6-C7-N8	178.3
C6-C9-C4	85.4

**O=C(NC(=O)c1nsc2c1[C@@H](Cl)CNC2)c1ccncn1**

bond	length (Å)
O1=C2	1.206
C2-N3	1.378
N3-C4	1.384
C4=O5	1.205
C4-C6	1.495
C6:N7	1.320
N7:S8	1.642
S8:C9	1.704
C9:C10	1.372
C10-C11	1.496
C11-Cl12	1.797
C11-C13	1.538
C13-N14	1.454
N14-C15	1.456
C2-C16	1.509
C16:C17	1.386
C17:C18	1.387
C18:N19	1.336
N19:C20	1.331
C20:N21	1.333
C10:C6	1.424
N21:C16	1.334
C15-C9	1.503
N3-H22	1.013
C11-H23	1.087
C13-H24	1.088
C13-H25	1.091
N14-H26	1.013
C15-H27	1.089
C15-H28	1.092
C17-H29	1.079
C18-H30	1.082
C20-H31	1.081

angle	value (degrees)
O1-C2-N3	126.3
O1-C2-C16	121.3
N3-C2-C16	112.4
C2-N3-C4	126.4
N3-C4-O5	125.6
N3-C4-C6	112.9
O5-C4-C6	121.5
C4-C6-N7	119.0
C4-C6-C10	124.5
N7-C6-C10	116.3
C6-N7-S8	109.4
N7-S8-C9	95.4
S8-C9-C10	109.1
S8-C9-C15	127.5

**CN[C@@]1(Br)CCCC[C@H](S(N)(=O)=O)C1**

bond	length (Å)
C1-N2	1.453
N2-C3	1.394
C3-Br4	2.103
C3-C5	1.525
C5-C6	1.527
C6-C7	1.530
C7-C8	1.528
C8-C9	1.527
C9-S10	1.784
S10-N11	1.648
S10=O12	1.429
S10=O13	1.430
C9-C14	1.533
C14-C3	1.520
C1-H15	1.094
C1-H16	1.087
C1-H17	1.086
N2-H18	1.010
C5-H19	1.095
C5-H20	1.088
C6-H21	1.092
C6-H22	1.090
C7-H23	1.091
C7-H24	1.094
C8-H25	1.093
C8-H26	1.090
C9-H27	1.094
N11-H28	1.010
N11-H29	1.010
C14-H30	1.090
C14-H31	1.086

angle	value (degrees)
C1-N2-C3	118.6
N2-C3-Br4	110.7
N2-C3-C5	112.0
N2-C3-C14	110.4
Br4-C3-C5	104.6
Br4-C3-C14	102.7
C5-C3-C14	115.9
C3-C5-C6	115.4
C5-C6-C7	113.3
C6-C7-C8	116.7
C7-C8-C9	114.0
C8-C9-S10	110.7
C8-C9-C14	112.3
S10-C9-C14	109.9

**Nc1cc(CNCCCc2nnn[nH]2)ccc1C(=O)O**

bond	length (Å)
N1-C2	1.383
C2:C3	1.404
C3:C4	1.382
C4-C5	1.505
C5-N6	1.463
N6-C7	1.464
C7-C8	1.526
C8-C9	1.532
C9-C10	1.488
C10:N11	1.318
N11:N12	1.358
N12:N13	1.289
N13:N14	1.345
C4:C15	1.400
C15:C16	1.378
C16:C17	1.405
C17-C18	1.469
C18=O19	1.215
C18-O20	1.347
C17:C2	1.408
N14:C10	1.342
N1-H21	1.007
N1-H22	1.009
C3-H23	1.084
C5-H24	1.090
C5-H25	1.098
N6-H26	1.010
C7-H27	1.098
C7-H28	1.091
C8-H29	1.090
C8-H30	1.090
C9-H31	1.090
C9-H32	1.089
N14-H33	1.013
C15-H34	1.081
C16-H35	1.079
O20-H36	0.965

angle	value (degrees)
N1-C2-C3	118.9
N1-C2-C17	122.4
C3-C2-C17	118.4
C2-C3-C4	121.6
C3-C4-C5	120.3
C3-C4-C15	119.6
C5-C4-C15	119.8
C4-C5-N6	110.4
C5-N6-C7	113.7
N6-C7-C8	112.5
C7-C8-C9	112.3
C8-C9-C10	112.5
C9-C10-N11	125.9
C9-C10-N14	126.2

**COC(=O)[C@@H](O)CBr**

bond	length (Å)
C1-O2	1.436
O2-C3	1.330
C3=O4	1.204
C3-C5	1.517
C5-O6	1.396
C5-C7	1.519
C7-Br8	1.941
C1-H9	1.083
C1-H10	1.086
C1-H11	1.086
C5-H12	1.096
O6-H13	0.965
C7-H14	1.084
C7-H15	1.084

angle	value (degrees)
C1-O2-C3	114.5
O2-C3-O4	125.1
O2-C3-C5	112.1
O4-C3-C5	122.8
C3-C5-O6	109.8
C3-C5-C7	111.3
O6-C5-C7	111.8
C5-C7-Br8	111.6